Proton affinities (calculated, isolated molecules, 298.15 K, from a machine-learned potential, ±2 kJ/mol):

CC#CC=CC=CN:

ion formed: atom; proton affinity (kJ/mol)
CC#CC=CC=C[NH3+]: N; 875

CC(=O)C=CC=CC=O:

CC(=[OH+])C=CC=CC=O: O; 855
CC(=O)C=CC=CC=[OH+]: O; 835

CC(=O)C=CC=CN:

CC(=O)C=CC=C[NH3+]: N; 904

CC(=O)NC=CC=CN:

CC(=O)NC=CC=C[NH3+]: N; 918
CC(=[OH+])NC=CC=CN: O; 917

CC(=O)OC=CC=CN:

CC(=O)OC=CC=C[NH3+]: N; 894
CC(=[OH+])OC=CC=CN: O; 862

CC=CC=CNC(C)=O:

CC=CC=CNC(C)=[OH+]: O; 898